## Computed electron affinities of radicals (gas phase, 298.15 K, ±0.02 eV)

radical: anion | electron affinity (eV)
- [S]c1ccncc1S: [S-]c1ccncc1S | 3.157
- [S]c1cnccc1S: [S-]c1cnccc1S | 2.946